## Conformers (calculated, isolated molecules, atoms numbered as in the SMILES, hydrogens last, machine-learned potential, ±0.004 eV)

### C/C(O)=C/S

conformer	shape	ΔE (eV)
1	C1-C2-O3-H9 -180°; C2-C4-S5-H11 100°	0.000
2	C1-C2-O3-H9 -1°; C2-C4-S5-H11 0°	0.191
3	C1-C2-O3-H9 0°; C2-C4-S5-H11 180°	0.247

### C/C(O)=C\S

conformer	shape	ΔE (eV)
1	C1-C2-O3-H9 -179°; C2-C4-S5-H11 -112°	0.000
2	C1-C2-O3-H9 -2°; C2-C4-S5-H11 115°	0.061
3	C1-C2-O3-H9 -180°; C2-C4-S5-H11 179°	0.087
4	C1-C2-O3-H9 1°; C2-C4-S5-H11 -180°	0.133

### C/C(S)=C/B(O)O

conformer	shape	ΔE (eV)
1	C1-C2-S3-H11 40°; C2-C4-B5-O6 11°; C4-B5-O6-H13 0°; C4-B5-O7-H14 -179°	0.000
2	C1-C2-S3-H11 -1°; C2-C4-B5-O6 1°; C4-B5-O6-H13 -180°; C4-B5-O7-H14 0°	0.069
3	C1-C2-S3-H11 37°; C2-C4-B5-O6 13°; C4-B5-O6-H13 0°; C4-B5-O7-H14 3°	0.114

### C/C(S)=C/C(N)=O

conformer	shape	ΔE (eV)
1	C1-C2-S3-H11 -180°; C2-C4-C5-N6 179°; C4-C5-N6-H13 7°	0.000
2	C1-C2-S3-H11 -13°; C2-C4-C5-N6 -23°; C4-C5-N6-H13 -19°	0.209
3	C1-C2-S3-H11 -167°; C2-C4-C5-N6 34°; C4-C5-N6-H13 168°	0.228

### C/C(S)=C/[SiH3]

conformer	shape	ΔE (eV)
1	C1-C2-S3-H9 174°	0.000
2	C1-C2-S3-H9 1°	0.001

### C/C(S)=C/c1ccc(C(F)(F)F)cc1

conformer	shape	ΔE (eV)
1	C1-C2-S3-H18 -13°; C2-C4-C5-C6 -147°; C7-C8-C9-F10 170°	0.000
2	C1-C2-S3-H18 169°; C2-C4-C5-C6 -48°; C7-C8-C9-F10 -140°	0.019